Calculated bonds broken and formed (isolated molecules, 298.15 K, bond dissociation enthalpies in kJ/mol, ±3 kJ/mol)

NC(=O)CCC(=O)c1ccc(C(F)(F)F)cc1 + C → CC(=O)CCC(N)=O + FC(F)(F)c1ccccc1
Broken: C-C in NC(=O)CCC(=O)c1ccc(C(F)(F)F)cc1 413.7, C-H in C 438.0
Formed: C-C in CC(=O)CCC(N)=O 359.8, C-H in FC(F)(F)c1ccccc1 473.1
ΔH = 851.7 - 832.9 = 18.8 kJ/mol